Conformers (calculated, isolated molecules, atoms numbered as in the SMILES, hydrogens last, from a machine-learned potential, ±0.004 eV)

**COCC(=O)/N=C/C1CCC1**

conformer  shape                                                                    relative energy (eV)
1          C1-O2-C3-C4 75°; O2-C3-C4-O5 -6°; C3-C4-N6-C7 -135°; N6-C7-C8-C9 111°    0.000
2          C1-O2-C3-C4 -76°; O2-C3-C4-O5 7°; C3-C4-N6-C7 137°; N6-C7-C8-C9 129°     0.005
3          C1-O2-C3-C4 -75°; O2-C3-C4-O5 6°; C3-C4-N6-C7 137°; N6-C7-C8-C9 105°     0.006
4          C1-O2-C3-C4 178°; O2-C3-C4-O5 -9°; C3-C4-N6-C7 -143°; N6-C7-C8-C9 -129°  0.069

**OCC[C@@H]1CCCOC1**

conformer  shape                                                                         relative energy (eV)
1          H10-O1-C2-C3 -61°; O1-C2-C3-C4 -56°; C2-C3-C4-C5 -61°; C3 on C4 equatorial    0.000
2          H10-O1-C2-C3 60°; O1-C2-C3-C4 -178°; C2-C3-C4-C5 -64°; C3 on C4 equatorial    0.014
3          H10-O1-C2-C3 62°; O1-C2-C3-C4 56°; C2-C3-C4-C5 -177°; C3 on C4 equatorial     0.020
4          H10-O1-C2-C3 -178°; O1-C2-C3-C4 -73°; C2-C3-C4-C5 -168°; C3 on C4 equatorial  0.021
5          H10-O1-C2-C3 175°; O1-C2-C3-C4 77°; C2-C3-C4-C5 -65°; C3 on C4 equatorial     0.039